Electron affinities of radicals, calculated (isolated molecules, 298.15 K, from a machine-learned potential, ±0.5 kcal/mol):

| radical | anion | electron affinity (kcal/mol) |
| --- | --- | --- |
| [NH]CC1(N)CCOCO1 | [NH-]CC1(N)CCOCO1 | 27.3 |
| CC(=O)CC=NCC[NH] | CC(=O)CC=NCC[NH-] | 33.1 |
| [CH2]C(=O)OC1CCCC(C2CC2)N1 | [CH2-]C(=O)OC1CCCC(C2CC2)N1 | 42.8 |
| COC1CCC(=O)[C](Br)C1 | COC1CCC(=O)[C-](Br)C1 | 48.2 |
| COC1C[CH]C(=O)C(Br)C1 | COC1C[CH-]C(=O)C(Br)C1 | 49.3 |
| [CH2]C(=O)CC=NCCN | [CH2-]C(=O)CC=NCCN | 49.5 |
| C#CC[CH]C(=O)N=C | C#CC[CH-]C(=O)N=C | 51.7 |
| C=CN(C)C[S] | C=CN(C)C[S-] | 52.8 |
| [CH2]C(=O)Oc1ccc2ccc(N)cc2n1 | [CH2-]C(=O)Oc1ccc2ccc(N)cc2n1 | 53.6 |
| CC(=O)Oc1ccc2ccc([NH])cc2n1 | CC(=O)Oc1ccc2ccc([NH-])cc2n1 | 54.7 |
| N=CC=CC[O] | N=CC=CC[O-] | 54.9 |
| CC(=O)[CH]C=NCCN | CC(=O)[CH-]C=NCCN | 55.7 |
| [O]CC1Cc2nc(Cl)oc21 | [O-]CC1Cc2nc(Cl)oc21 | 55.7 |
| CS(=O)(=O)CC(=O)OC(=O)C[CH]C(=O)O | CS(=O)(=O)CC(=O)OC(=O)C[CH-]C(=O)O | 60.2 |
| CS(=O)(=O)CC(=O)OC(=O)[CH]CC(=O)O | CS(=O)(=O)CC(=O)OC(=O)[CH-]CC(=O)O | 67.4 |
| [CH2]S(=O)(=O)CC(=O)OC(=O)CCC(=O)O | [CH2-]S(=O)(=O)CC(=O)OC(=O)CCC(=O)O | 68.2 |
| [C]#CCCC(=O)N=C | [C-]#CCCC(=O)N=C | 76.7 |
| CS(=O)(=O)[CH]C(=O)OC(=O)CCC(=O)O | CS(=O)(=O)[CH-]C(=O)OC(=O)CCC(=O)O | 87.5 |
| CS(=O)(=O)CC(=O)OC(=O)CCC([O])=O | CS(=O)(=O)CC(=O)OC(=O)CCC(=O)[O-] | 100.6 |